A relaxed molecule, calculated positions (bohr). Atoms in no particular order

atom  x (bohr)  y (bohr)  z (bohr)
C1    1.711     -1.327    2.628
H2    1.397     -2.934    3.877
H3    -4.592    0.466     2.437
H4    -3.176    -1.823    4.407
H5    -2.365    2.086     -1.237
C6    -0.768    -0.584    1.366
H7    2.441     0.230     3.762
H8    3.147     -1.875    1.261
C9    0.808     -0.783    -4.389
C10   -2.823    -0.109    3.325
Br11  0.422     4.754     1.341
F12   2.230     -0.601    -6.469
C13   1.390     1.351     -2.588
H14   -2.255    1.371     4.637
F15   -1.615    -0.761    -5.127
C16   -0.519    1.640     -0.454
H17   3.290     1.053     -1.859
F18   1.257     -3.066    -3.392
H19   1.413     3.071     -3.715
H20   -1.390    -2.161    0.181

Bonds of each atom but hydrogen, with their lengths:
C1: H2 2.059, C6 2.879, H7 2.060, H8 2.057
C6: C1 2.879, C10 2.879, C16 2.885, H20 2.068
C9: F12 2.526, C13 2.852, F15 2.533, F18 2.531
C10: H3 2.061, H4 2.057, C6 2.879, H14 2.058
Br11: C16 3.715
F12: C9 2.526
C13: C9 2.852, C16 2.878, H17 2.057, H19 2.056
F15: C9 2.533
C16: H5 2.054, C6 2.885, Br11 3.715, C13 2.878
F18: C9 2.531

SMILES: CC(C)[C@@H](Br)CC(F)(F)F

Atoms in the order of the SMILES: C10, C6, C1, C16, Br11, C13, C9, F15, F12, F18